# Bonds broken and formed (computed, gas phase, 298.15 K, bond dissociation enthalpies in kJ/mol, ±2 kJ/mol)

CC#CC=CN(C)CC(=O)OC + [H][H] -> CC#CC=CN(C)CC=O + CO
Broken: C-O in CC#CC=CN(C)CC(=O)OC 417, H-H in [H][H] 435
Formed: C-H in CC#CC=CN(C)CC=O 368, O-H in CO 438
ΔH = 852 - 806 = 46 kJ/mol

C=CCCCCC(F)(F)F + Br -> FC(F)(F)CCCCBr + C=C
Broken: C-C in C=CCCCCC(F)(F)F 419, Br-H in Br 365
Formed: C-Br in FC(F)(F)CCCCBr 297, C-H in C=C 462
ΔH = 784 - 759 = 25 kJ/mol

NC(=O)CC(=O)OC[N+](=O)[O-] + CCl -> CNC(=O)CC(=O)OC[N+](=O)[O-] + Cl
Broken: N-H in NC(=O)CC(=O)OC[N+](=O)[O-] 480, C-Cl in CCl 350
Formed: N-C in CNC(=O)CC(=O)OC[N+](=O)[O-] 407, H-Cl in Cl 431
ΔH = 830 - 838 = -8 kJ/mol

C=CC(O)C1CO1 + OO -> O + OC=CC(O)C1CO1
Broken: H-C in C=CC(O)C1CO1 468, O-O in OO 210
Formed: H-O in O 496, C-O in OC=CC(O)C1CO1 474
ΔH = 678 - 970 = -292 kJ/mol